Computed conformers of C[Si](C)(C)c1ncnnc1OCN[C@H]1CCC[C@@H]2SCC[C@@H]12 (gas phase, atoms numbered as in the SMILES, hydrogens last, from a machine-learned potential, ±0.1 kcal/mol):

| conformer | shape | ΔE (kcal/mol) |
| --- | --- | --- |
| 1 | C1-Si2-C5-N6 -117°; N9-C10-O11-C12 -5°; C10-O11-C12-N13 -67°; O11-C12-N13-C14 -56°; C12-N13-C14-C15 136°; N13 on C14 axial; S19 on C18 equatorial; C21 on C22 equatorial | 0.00 |
| 2 | C1-Si2-C5-N6 -5°; N9-C10-O11-C12 -1°; C10-O11-C12-N13 176°; O11-C12-N13-C14 55°; C12-N13-C14-C15 60°; N13 on C14 axial; S19 on C18 equatorial; C21 on C22 equatorial | 1.52 |
| 3 | C1-Si2-C5-N6 1°; N9-C10-O11-C12 2°; C10-O11-C12-N13 174°; O11-C12-N13-C14 -64°; C12-N13-C14-C15 126°; N13 on C14 axial; S19 on C18 equatorial; C21 on C22 equatorial | 1.67 |
| 4 | C1-Si2-C5-N6 -2°; N9-C10-O11-C12 -19°; C10-O11-C12-N13 -69°; O11-C12-N13-C14 118°; C12-N13-C14-C15 94°; N13 on C14 axial; S19 on C18 equatorial; C21 on C22 equatorial | 2.84 |
| 5 | C1-Si2-C5-N6 122°; N9-C10-O11-C12 2°; C10-O11-C12-N13 69°; O11-C12-N13-C14 140°; C12-N13-C14-C15 68°; N13 on C14 axial; S19 on C18 equatorial; C21 on C22 equatorial | 3.20 |